Proton affinities (calculated, isolated molecules, 298.15 K, from a machine-learned potential, ±2 kJ/mol)

CSc1ccc2cc(SC)oc2c1

ion formed: atom; proton affinity (kJ/mol)
- CSc1cc2ccc([SH+]C)cc2o1: S; 863
- CSc1ccc2cc([SH+]C)oc2c1: S; 834

CSc1ccncc1CO

- CSc1cc[nH+]cc1CO: N; 975
- C[SH+]c1ccncc1CO: S; 832
- CSc1ccncc1C[OH2+]: O; 818